Bond lengths and angles, computed (gas phase, atoms numbered as in the SMILES, hydrogens last)

CC(=O)CCC(=N)CO

| bond | length (Å) |
| --- | --- |
| C1-C2 | 1.503 |
| C2=O3 | 1.216 |
| C2-C4 | 1.510 |
| C4-C5 | 1.519 |
| C5-C6 | 1.511 |
| C6=N7 | 1.274 |
| C6-C8 | 1.513 |
| C8-O9 | 1.408 |
| C1-H10 | 1.085 |
| C1-H11 | 1.090 |
| C1-H12 | 1.090 |
| C4-H13 | 1.092 |
| C4-H14 | 1.093 |
| C5-H15 | 1.091 |
| C5-H16 | 1.088 |
| N7-H17 | 1.020 |
| C8-H18 | 1.092 |
| C8-H19 | 1.095 |
| O9-H20 | 0.966 |

| angle | value (degrees) |
| --- | --- |
| C1-C2-O3 | 121.2 |
| C1-C2-C4 | 116.6 |
| O3-C2-C4 | 122.2 |
| C2-C4-C5 | 112.9 |
| C4-C5-C6 | 111.0 |
| C5-C6-N7 | 118.5 |
| C5-C6-C8 | 117.7 |
| N7-C6-C8 | 123.9 |
| C6-C8-O9 | 113.5 |

NN(B(O)O)c1nnno1

| bond | length (Å) |
| --- | --- |
| N1-N2 | 1.419 |
| N2-B3 | 1.462 |
| B3-O4 | 1.345 |
| B3-O5 | 1.360 |
| N2-C6 | 1.351 |
| C6:N7 | 1.317 |
| N7:N8 | 1.362 |
| N8:N9 | 1.243 |
| N9:O10 | 1.452 |
| O10:C6 | 1.313 |
| N1-H11 | 1.012 |
| N1-H12 | 1.012 |
| O4-H13 | 0.971 |
| O5-H14 | 0.959 |

| angle | value (degrees) |
| --- | --- |
| N1-N2-B3 | 122.3 |
| N1-N2-C6 | 115.3 |
| B3-N2-C6 | 122.4 |
| N2-B3-O4 | 123.0 |
| N2-B3-O5 | 114.4 |
| O4-B3-O5 | 122.6 |
| N2-C6-N7 | 124.9 |
| N2-C6-O10 | 121.8 |
| N7-C6-O10 | 113.3 |
| C6-N7-N8 | 103.9 |
| N7-N8-N9 | 113.0 |
| N8-N9-O10 | 106.7 |
| N9-O10-C6 | 103.2 |